## Conformers of C=C[C@@H]1S[C@H]([N+](=O)[O-])[C@](Br)(S(C)(=O)=O)S1, computed (gas phase, atoms numbered as in the SMILES, hydrogens last, ±0.1 kcal/mol)

conformer,shape,ΔE (kcal/mol)
1,C1-C2-C3-S4 -120°; S4-C5-N6-O7 130°; C5-C9-S11-C12 -67°,0.00
2,C1-C2-C3-S4 -121°; S4-C5-N6-O7 -44°; C5-C9-S11-C12 58°,0.10
3,C1-C2-C3-S4 -123°; S4-C5-N6-O7 134°; C5-C9-S11-C12 175°,0.70
4,C1-C2-C3-S4 30°; S4-C5-N6-O7 -42°; C5-C9-S11-C12 56°,2.40
5,C1-C2-C3-S4 -124°; S4-C5-N6-O7 -28°; C5-C9-S11-C12 -59°,2.66